Enthalpies of isomers of C11H18N6O (calculated, gas phase, 298.15 K, from a machine-learned potential, ±1.2 kJ/mol)

{"isomer": "O=C(N[C@H]1CN[C@H]2CCCCC[C@@H]21)n1ncnn1", "delta_h_relative_to_the_lowest_isomer_listed_kj_per_mol": 0}
{"isomer": "O=C(N[C@H]1CN[C@@H]2CCCCC[C@@H]21)n1ncnn1", "delta_h_relative_to_the_lowest_isomer_listed_kj_per_mol": 2}
{"isomer": "O=C(N[C@H]1CN[C@@H]2CCCCC[C@H]21)n1ncnn1", "delta_h_relative_to_the_lowest_isomer_listed_kj_per_mol": 8}
{"isomer": "O=C(N[C@H]1CN[C@H]2CCCCC[C@H]21)n1ncnn1", "delta_h_relative_to_the_lowest_isomer_listed_kj_per_mol": 14}